## Heats of reaction, computed (isolated molecules, 298.15 K, machine-learned potential, ±0.7 kcal/mol)

reaction: type, ΔH (kcal/mol), ΔG (kcal/mol)
CC(C)(C)c1cc(=O)[nH]c(=O)[nH]1 + C = CC + CC(C)c1cc(=O)[nH]c(=O)[nH]1: exchange of groups with methane, 4.3, 2.7
CCCC=Cc1cccc(CO)c1 + [H][H] = CCCCCc1cccc(CO)c1: hydrogenation of the C=C bond, -25.5, -16.0
COC1CCC(c2ccccc2)C1 + ClCl = COC1CC(c2ccccc2)CC1Cl + Cl: chlorination of a saturated carbon, -30.7, -30.3